## Isomers (computed, isolated molecules, 298.15 K)

### C5H10BNO6 (±0.02 eV)

isomer: relative enthalpy (eV)
C[C@H](C[N+](=O)[O-])OC(=O)CB(O)O: 0.000
C[C@]1(CO)[C@@H](B(O)O)[C@]1(O)[N+](=O)[O-]: 1.436

### C9H17N7OS2 (±0.013 eV)

CN(C)[C@](C)(CO)[C@]1(/N=N/c2nnsn2)CNCS1: 0.000
CN(C)[C@](C)(CO)[C@@]1(/N=N/c2nnsn2)CNCS1: 0.027

### C14H14O (±0.011 eV)

C#C/C=C\CO[C@H](C=C)c1ccccc1: 0.000
C#C/C=C/CO[C@H](C=C)c1ccccc1: 0.006

### C8H10O5 (±0.01 eV)

CC(=O)O[C@H]1C[C@@H](C(C)=O)OC1=O: 0.000
CC(=O)O[C@H]1C[C@H](C(C)=O)OC1=O: 0.068

### C7H5N3O4S (±0.03 eV)

COc1ncc(OC(=O)c2cnon2)s1: 0.000
N#CNS(=O)(=O)c1ccccc1[N+](=O)[O-]: 0.747

### C11H12BrNO2 (±0.03 eV)

C#C[C@]1(Br)[C@H]2CC[C@]21N(C(C)=O)C(C)=O: 0.000
O=[N+]([O-])c1ccc(C[C@H](Br)C2CC2)cc1: 0.470

### C9H5N5O2 (±0.03 eV)

c1cc(Oc2cc3nncnc3cn2)on1: 0.000
c1cnc(Oc2cnnc3cnoc23)cn1: 0.076
c1cc2nccc(Oc3cnno3)c2nn1: 0.316
c1cc2oc(/N=N/c3ccoc3)nc2nn1: 0.321

### C5H13NOSi (±0.008 eV)

C[Si](C)(C)O/C=C\N: 0.000
C[Si](C)(C)O/C=C/N: 0.179